Conformers, calculated (isolated molecules, atoms numbered as in the SMILES, hydrogens last, machine-learned potential, ±0.1 kcal/mol):

CC(=O)[C@]12CCCCC[C@]1(NN)C[C@@H](C)C2:

| conformer | shape | energy above the lowest (kcal/mol) |
| --- | --- | --- |
| 1 | C1-C2-C4-C5 -30°; C9-C10-N11-N12 -57°; C10-N11-N12-H31 -155° | 0.00 |
| 2 | C1-C2-C4-C5 -31°; C9-C10-N11-N12 -60°; C10-N11-N12-H31 -31° | 0.04 |
| 3 | C1-C2-C4-C5 -32°; C9-C10-N11-N12 -63°; C10-N11-N12-H31 -91° | 1.12 |

CC(=O)[C@]12CCCCC[C@@]1(NN)C[C@@H](C)C2:

| conformer | shape | energy above the lowest (kcal/mol) |
| --- | --- | --- |
| 1 | C1-C2-C4-C5 -71°; C9-C10-N11-N12 57°; C10-N11-N12-H31 -96°; hydrogen bond N11-H···O3 2.01 Å | 0.00 |
| 2 | C1-C2-C4-C5 -126°; C9-C10-N11-N12 70°; C10-N11-N12-H31 85° | 0.26 |
| 3 | C1-C2-C4-C5 -63°; C9-C10-N11-N12 61°; C10-N11-N12-H31 -94°; hydrogen bond N11-H···O3 2.04 Å | 0.38 |
| 4 | C1-C2-C4-C5 -102°; C9-C10-N11-N12 171°; C10-N11-N12-H31 111°; hydrogen bond N11-H···O3 2.24 Å | 0.58 |
| 5 | C1-C2-C4-C5 -76°; C9-C10-N11-N12 -168°; C10-N11-N12-H31 -137° | 1.12 |

C=C(C)[C@H](C#N)CC#CC:

| conformer | shape | energy above the lowest (kcal/mol) |
| --- | --- | --- |
| 1 | C1-C2-C4-C5 -119°; C2-C4-C7-C8 -59° | 0.00 |
| 2 | C1-C2-C4-C5 0°; C2-C4-C7-C8 58° | 0.41 |
| 3 | C1-C2-C4-C5 -124°; C2-C4-C7-C8 -174° | 0.43 |
| 4 | C1-C2-C4-C5 121°; C2-C4-C7-C8 -175° | 0.91 |
| 5 | C1-C2-C4-C5 118°; C2-C4-C7-C8 -68° | 0.94 |

CS(=O)(=O)[C@H](Br)Cc1ccc(N)cc1:

| conformer | shape | energy above the lowest (kcal/mol) |
| --- | --- | --- |
| 1 | C1-S2-C5-Br6 -55°; S2-C5-C7-C8 -170°; C5-C7-C8-C9 79°; C10-C11-N12-H23 27° | 0.00 |
| 2 | C1-S2-C5-Br6 50°; S2-C5-C7-C8 60°; C5-C7-C8-C9 -98°; C10-C11-N12-H23 -26° | 0.03 |
| 3 | C1-S2-C5-Br6 -54°; S2-C5-C7-C8 -168°; C5-C7-C8-C9 79°; C10-C11-N12-H23 -27° | 0.05 |
| 4 | C1-S2-C5-Br6 63°; S2-C5-C7-C8 -163°; C5-C7-C8-C9 78°; C10-C11-N12-H23 -157° | 0.72 |